Bond lengths and angles (computed, isolated molecules, atoms numbered as in the SMILES, hydrogens last)

**N=C(Cl)CC(N)=O**

bond: length (Å)
N1=C2: 1.251
C2-Cl3: 1.756
C2-C4: 1.509
C4-C5: 1.518
C5-N6: 1.354
C5=O7: 1.217
N1-H8: 1.022
C4-H9: 1.093
C4-H10: 1.089
N6-H11: 1.004
N6-H12: 1.001

angle: value (degrees)
N1-C2-Cl3: 118.8
N1-C2-C4: 130.4
Cl3-C2-C4: 110.8
C2-C4-C5: 114.6
C4-C5-N6: 114.4
C4-C5-O7: 123.4
N6-C5-O7: 122.2

**C#C[C@@H]1C[C@@H](CCO)C[C@](N)(COC(N)=O)CC[C@@H]1[Si](C)(C)C**

bond: length (Å)
C1#C2: 1.208
C2-C3: 1.468
C3-C4: 1.540
C4-C5: 1.532
C5-C6: 1.529
C6-C7: 1.524
C7-O8: 1.427
C5-C9: 1.546
C9-C10: 1.534
C10-N11: 1.473
C10-C12: 1.536
C12-O13: 1.427
O13-C14: 1.353
C14-N15: 1.352
C14=O16: 1.209
C10-C17: 1.541
C17-C18: 1.532
C18-C19: 1.554
C19-Si20: 1.891
Si20-C21: 1.870
Si20-C22: 1.868
Si20-C23: 1.872
C19-C3: 1.550
C1-H24: 1.063
C3-H25: 1.094
C4-H26: 1.092
C4-H27: 1.093
C5-H28: 1.084
C6-H29: 1.092
C6-H30: 1.095
C7-H31: 1.088
C7-H32: 1.093
O8-H33: 0.964
C9-H34: 1.096
C9-H35: 1.091
N11-H36: 1.014
N11-H37: 1.014
C12-H38: 1.090
C12-H39: 1.091
N15-H40: 1.010
N15-H41: 1.001
C17-H42: 1.093
C17-H43: 1.093
C18-H44: 1.094
C18-H45: 1.089
C19-H46: 1.097
C21-H47: 1.091
C21-H48: 1.091
C21-H49: 1.091
C22-H50: 1.092
C22-H51: 1.090
C22-H52: 1.091
C23-H53: 1.091
C23-H54: 1.092
C23-H55: 1.091

angle: value (degrees)
C1-C2-C3: 178.9
C2-C3-C4: 109.8
C2-C3-C19: 111.9
C4-C3-C19: 114.0
C3-C4-C5: 113.1
C4-C5-C6: 112.7
C4-C5-C9: 111.9
C6-C5-C9: 111.1
C5-C6-C7: 114.0
C6-C7-O8: 113.0
C5-C9-C10: 118.4
C9-C10-N11: 105.5
C9-C10-C12: 112.2
C9-C10-C17: 114.7

**C#C[C@@H]1C[C@H](CCO)C[C@@](N)(COC(N)=O)CC[C@@H]1[Si](C)(C)C**

bond: length (Å)
C1#C2: 1.207
C2-C3: 1.467
C3-C4: 1.549
C4-C5: 1.528
C5-C6: 1.531
C6-C7: 1.519
C7-O8: 1.430
C5-C9: 1.540
C9-C10: 1.540
C10-N11: 1.469
C10-C12: 1.528
C12-O13: 1.429
O13-C14: 1.356
C14-N15: 1.355
C14=O16: 1.208
C10-C17: 1.531
C17-C18: 1.536
C18-C19: 1.546
C19-Si20: 1.896
Si20-C21: 1.871
Si20-C22: 1.873
Si20-C23: 1.867
C19-C3: 1.555
C1-H24: 1.062
C3-H25: 1.094
C4-H26: 1.094
C4-H27: 1.094
C5-H28: 1.091
C6-H29: 1.095
C6-H30: 1.090
C7-H31: 1.088
C7-H32: 1.092
O8-H33: 0.959
C9-H34: 1.090
C9-H35: 1.095
N11-H36: 1.013
N11-H37: 1.014
C12-H38: 1.086
C12-H39: 1.092
N15-H40: 1.009
N15-H41: 1.001
C17-H42: 1.092
C17-H43: 1.091
C18-H44: 1.093
C18-H45: 1.093
C19-H46: 1.099
C21-H47: 1.090
C21-H48: 1.091
C21-H49: 1.091
C22-H50: 1.091
C22-H51: 1.091
C22-H52: 1.092
C23-H53: 1.090
C23-H54: 1.091
C23-H55: 1.091

angle: value (degrees)
C1-C2-C3: 178.0
C2-C3-C4: 112.7
C2-C3-C19: 112.2
C4-C3-C19: 115.4
C3-C4-C5: 117.6
C4-C5-C6: 110.5
C4-C5-C9: 112.5
C6-C5-C9: 110.8
C5-C6-C7: 115.1
C6-C7-O8: 112.5
C5-C9-C10: 117.0
C9-C10-N11: 110.7
C9-C10-C12: 112.1
C9-C10-C17: 113.5

**C#C[C@@H]1C[C@H](CCO)C[C@@](N)(COC(N)=O)CC[C@H]1[Si](C)(C)C**

bond: length (Å)
C1#C2: 1.208
C2-C3: 1.472
C3-C4: 1.538
C4-C5: 1.527
C5-C6: 1.531
C6-C7: 1.516
C7-O8: 1.419
C5-C9: 1.542
C9-C10: 1.543
C10-N11: 1.469
C10-C12: 1.524
C12-O13: 1.443
O13-C14: 1.340
C14-N15: 1.357
C14=O16: 1.213
C10-C17: 1.538
C17-C18: 1.535
C18-C19: 1.547
C19-Si20: 1.898
Si20-C21: 1.871
Si20-C22: 1.871
Si20-C23: 1.872
C19-C3: 1.550
C1-H24: 1.062
C3-H25: 1.095
C4-H26: 1.093
C4-H27: 1.094
C5-H28: 1.088
C6-H29: 1.094
C6-H30: 1.093
C7-H31: 1.094
C7-H32: 1.094
O8-H33: 0.964
C9-H34: 1.091
C9-H35: 1.094
N11-H36: 1.013
N11-H37: 1.013
C12-H38: 1.087
C12-H39: 1.090
N15-H40: 1.002
N15-H41: 1.002
C17-H42: 1.089
C17-H43: 1.092
C18-H44: 1.091
C18-H45: 1.092
C19-H46: 1.098
C21-H47: 1.090
C21-H48: 1.092
C21-H49: 1.091
C22-H50: 1.091
C22-H51: 1.091
C22-H52: 1.091
C23-H53: 1.091
C23-H54: 1.091
C23-H55: 1.091

angle: value (degrees)
C1-C2-C3: 175.2
C2-C3-C4: 112.7
C2-C3-C19: 113.4
C4-C3-C19: 116.1
C3-C4-C5: 118.0
C4-C5-C6: 108.4
C4-C5-C9: 112.8
C6-C5-C9: 111.9
C5-C6-C7: 113.3
C6-C7-O8: 109.0
C5-C9-C10: 118.4
C9-C10-N11: 110.7
C9-C10-C12: 110.4
C9-C10-C17: 116.0

**C#C[C@@H](Sc1nccs1)c1cccnn1**

bond: length (Å)
C1#C2: 1.205
C2-C3: 1.455
C3-S4: 1.851
S4-C5: 1.752
C5:N6: 1.307
N6:C7: 1.368
C7:C8: 1.366
C8:S9: 1.704
C3-C10: 1.504
C10:C11: 1.397
C11:C12: 1.372
C12:C13: 1.396
C13:N14: 1.327
N14:N15: 1.335
S9:C5: 1.724
N15:C10: 1.329
C1-H16: 1.062
C3-H17: 1.089
C7-H18: 1.078
C8-H19: 1.076
C11-H20: 1.081
C12-H21: 1.080
C13-H22: 1.081

angle: value (degrees)
C1-C2-C3: 178.6
C2-C3-S4: 106.3
C2-C3-C10: 113.7
S4-C3-C10: 110.1
C3-S4-C5: 98.5
S4-C5-N6: 124.2
S4-C5-S9: 121.0
N6-C5-S9: 114.7
C5-N6-C7: 110.2
N6-C7-C8: 115.8
C7-C8-S9: 109.6
C8-S9-C5: 89.6
C3-C10-C11: 122.0
C3-C10-N15: 114.3

**N[C@@H]1CCCCN1C(=O)N[C@@H]1CC[C@@H](O)C1**

bond: length (Å)
N1-C2: 1.453
C2-C3: 1.525
C3-C4: 1.522
C4-C5: 1.521
C5-C6: 1.518
C6-N7: 1.463
N7-C8: 1.389
C8=O9: 1.223
C8-N10: 1.375
N10-C11: 1.460
C11-C12: 1.552
C12-C13: 1.533
C13-C14: 1.519
C14-O15: 1.430
C14-C16: 1.521
N7-C2: 1.472
C16-C11: 1.538
N1-H17: 1.012
N1-H18: 1.012
C2-H19: 1.087
C3-H20: 1.092
C3-H21: 1.089
C4-H22: 1.094
C4-H23: 1.090
C5-H24: 1.092
C5-H25: 1.090
C6-H26: 1.085
C6-H27: 1.098
N10-H28: 1.003
C11-H29: 1.089
C12-H30: 1.087
C12-H31: 1.089
C13-H32: 1.089
C13-H33: 1.088
C14-H34: 1.092
O15-H35: 0.959
C16-H36: 1.091
C16-H37: 1.089

angle: value (degrees)
N1-C2-C3: 110.6
N1-C2-N7: 115.0
C3-C2-N7: 109.6
C2-C3-C4: 112.5
C3-C4-C5: 109.3
C4-C5-C6: 110.7
C5-C6-N7: 110.9
C6-N7-C8: 114.1
C6-N7-C2: 115.3
C8-N7-C2: 119.9
N7-C8-O9: 122.4
N7-C8-N10: 116.1
O9-C8-N10: 121.5
C8-N10-C11: 120.3